**Reaction enthalpies from bond strengths (computed, gas phase, 298.15 K, bond dissociation enthalpies in kJ/mol, ±3 kJ/mol)**

CC(C)(C)c1cc[nH]c1[Si](C)(C)CN + hydrogen chloride, Cl → chloromethane, CCl + CC(C)c1cc[nH]c1[Si](C)(C)CN; broken C-C in CC(C)(C)c1cc[nH]c1[Si](C)(C)CN 319.7, Cl-H in hydrogen chloride, Cl 431.1; formed C-Cl in chloromethane, CCl 349.7, C-H in CC(C)c1cc[nH]c1[Si](C)(C)CN 370.6; ΔH 750.8 - 720.3 = 30.5 kJ/mol